## Conformers, calculated (isolated molecules, atoms numbered as in the SMILES, hydrogens last, from a machine-learned potential, ±0.4 kJ/mol)

### C#CCCN(C)/C=C\N

conformer	shape	energy above the lowest (kJ/mol)
1	C2-C3-C4-N5 -180°; C3-C4-N5-C6 -170°; C4-N5-C7-C8 -109°; C7-C8-N9-H20 -149°	0.00
2	C2-C3-C4-N5 -179°; C3-C4-N5-C6 -167°; C4-N5-C7-C8 -148°; C7-C8-N9-H20 150°	0.03
3	C2-C3-C4-N5 -60°; C3-C4-N5-C6 -73°; C4-N5-C7-C8 -78°; C7-C8-N9-H20 -22°	1.51
4	C2-C3-C4-N5 -179°; C3-C4-N5-C6 65°; C4-N5-C7-C8 -80°; C7-C8-N9-H20 -23°	4.13
5	C2-C3-C4-N5 -62°; C3-C4-N5-C6 -77°; C4-N5-C7-C8 -99°; C7-C8-N9-H20 15°	5.11

### CN(CBr)C(=O)C[C@H]1CO1

conformer	shape	energy above the lowest (kJ/mol)
1	C1-N2-C3-Br4 82°; C1-N2-C5-O6 10°; N2-C5-C7-C8 -88°; C5-C7-C8-C9 -24°	0.00
2	C1-N2-C3-Br4 -77°; C1-N2-C5-O6 -9°; N2-C5-C7-C8 -179°; C5-C7-C8-C9 97°	2.85
3	C1-N2-C3-Br4 76°; C1-N2-C5-O6 9°; N2-C5-C7-C8 -177°; C5-C7-C8-C9 95°	3.44
4	C1-N2-C3-Br4 71°; C1-N2-C5-O6 -172°; N2-C5-C7-C8 86°; C5-C7-C8-C9 -156°	4.69
5	C1-N2-C3-Br4 -73°; C1-N2-C5-O6 175°; N2-C5-C7-C8 -87°; C5-C7-C8-C9 -24°	5.02

### C/C(=C/C#N)S(C)(=O)=O

conformer	shape	energy above the lowest (kJ/mol)
1	C1-C2-S6-C7 -117°	0.00
2	C1-C2-S6-C7 0°	17.74

### C/N=C/CP(C)C

conformer	shape	energy above the lowest (kJ/mol)
1	N2-C3-C4-P5 106°; C3-C4-P5-C6 -76°	0.00
2	N2-C3-C4-P5 96°; C3-C4-P5-C6 42°	1.51
3	N2-C3-C4-P5 -109°; C3-C4-P5-C6 -73°	5.56
4	N2-C3-C4-P5 33°; C3-C4-P5-C6 40°	11.89

### C/N=C\CP(C)C

conformer	shape	energy above the lowest (kJ/mol)
1	N2-C3-C4-P5 -104°; C3-C4-P5-C6 50°	0.00
2	N2-C3-C4-P5 -86°; C3-C4-P5-C6 -69°	0.86

### NC(=O)N(c1c[nH]nn1)S(=O)(=O)[C@H]1CCSC1

conformer	shape	energy above the lowest (kJ/mol)
1	H18-N1-C2-O3 166°; N1-C2-N4-C5 -174°; C2-N4-C5-C6 -88°; C2-N4-S10-O11 154°; N4-S10-C13-C14 60°; hydrogen bond N1-H···O12 1.90 Å	0.00
2	H18-N1-C2-O3 -167°; N1-C2-N4-C5 174°; C2-N4-C5-C6 87°; C2-N4-S10-O11 -23°; N4-S10-C13-C14 -176°; hydrogen bond N1-H···O11 1.90 Å	0.72
3	H18-N1-C2-O3 153°; N1-C2-N4-C5 3°; C2-N4-C5-C6 -131°; C2-N4-S10-O11 -174°; N4-S10-C13-C14 -172°; hydrogen bond N1-H···N9 2.11 Å	7.09
4	H18-N1-C2-O3 -11°; N1-C2-N4-C5 -7°; C2-N4-C5-C6 130°; C2-N4-S10-O11 -55°; N4-S10-C13-C14 59°; hydrogen bond N1-H···N9 2.15 Å	7.92
5	H18-N1-C2-O3 -153°; N1-C2-N4-C5 -6°; C2-N4-C5-C6 131°; C2-N4-S10-O11 -55°; N4-S10-C13-C14 59°; hydrogen bond N1-H···N9 2.13 Å	7.94